## Dissociation curves, calculated (isolated molecules, molecules kept rigid in the shapes that they have in contact, zero with the same shapes far apart, ±0.4 kJ/mol)

### CC/C(C)=N/O and c1ccccc1, C···C

distance (Å)	energy (kJ/mol)
3.08	-9
3.28	-16
3.48	-18
3.68	-17
3.88	-15
4.18	-11
4.48	-8
4.98	-5
5.48	-3
6.48	-1
7.48	-1
9.48	0

### CSC1=CCC1 and Nc1ccccc1, S···C

distance (Å)	energy (kJ/mol)
3.44	-14
3.64	-22
3.84	-25
4.04	-23
4.24	-21
4.54	-17
4.84	-13
5.34	-8
5.84	-5
6.84	-2
7.84	-1
9.84	0

### CC#CSC and CS, S···S

distance (Å)	energy (kJ/mol)
3.91	-11
4.11	-17
4.31	-19
4.51	-18
4.71	-16
5.01	-13
5.31	-9
5.81	-6
6.31	-3
7.31	-1
8.31	-1
10.31	0

### N[C@@H](O)CC=O and c1ccccc1, C···C

distance (Å)	energy (kJ/mol)
3.24	-12
3.44	-21
3.64	-23
3.84	-22
4.04	-20
4.34	-15
4.64	-12
5.14	-7
5.64	-5
6.64	-2
7.64	-1
9.64	0